Calculated conformers of CC(=O)CN(C(=O)O)c1ccc(C#N)cc1 (isolated molecules, atoms numbered as in the SMILES, hydrogens last, ±0.1 kcal/mol):

| conformer | shape | energy above the lowest (kcal/mol) |
| --- | --- | --- |
| 1 | C1-C2-C4-N5 156°; C2-C4-N5-C6 -68°; C4-N5-C6-O7 -5°; N5-C6-O8-H22 -178°; C4-N5-C9-C10 -46° | 0.00 |
| 2 | C1-C2-C4-N5 -166°; C2-C4-N5-C6 73°; C4-N5-C6-O7 -175°; N5-C6-O8-H22 -179°; C4-N5-C9-C10 36° | 0.74 |
| 3 | C1-C2-C4-N5 -29°; C2-C4-N5-C6 87°; C4-N5-C6-O7 5°; N5-C6-O8-H22 178°; C4-N5-C9-C10 34° | 1.33 |
| 4 | C1-C2-C4-N5 24°; C2-C4-N5-C6 -89°; C4-N5-C6-O7 174°; N5-C6-O8-H22 -179°; C4-N5-C9-C10 -22° | 1.41 |